Conformers (calculated, gas phase, atoms numbered as in the SMILES, hydrogens last, ±0.004 eV)

**CC[P@](C)c1nnn([C@@H](C#N)O/C=N\O)n1**

| conformer | shape | relative energy (eV) |
| --- | --- | --- |
| 1 | C1-C2-P3-C4 44°; C2-P3-C5-N6 -56°; N7-N8-C9-C10 132°; N8-C9-O12-C13 -72°; C9-O12-C13-N14 176° | 0.000 |
| 2 | C1-C2-P3-C4 174°; C2-P3-C5-N6 91°; N7-N8-C9-C10 134°; N8-C9-O12-C13 -71°; C9-O12-C13-N14 173° | 0.005 |
| 3 | C1-C2-P3-C4 -179°; C2-P3-C5-N6 166°; N7-N8-C9-C10 136°; N8-C9-O12-C13 -71°; C9-O12-C13-N14 173° | 0.008 |
| 4 | C1-C2-P3-C4 -77°; C2-P3-C5-N6 -50°; N7-N8-C9-C10 134°; N8-C9-O12-C13 -71°; C9-O12-C13-N14 176° | 0.011 |
| 5 | C1-C2-P3-C4 43°; C2-P3-C5-N6 -51°; N7-N8-C9-C10 -40°; N8-C9-O12-C13 -68°; C9-O12-C13-N14 177° | 0.028 |

**CC[P@](C)c1noc(/C=N/[C@H]2CC[C@H]3CCC[C@@H]3CCS2)n1**

| conformer | shape | relative energy (eV) |
| --- | --- | --- |
| 1 | C1-C2-P3-C4 45°; C2-P3-C5-N6 123°; O7-C8-C9-N10 -1°; C9-N10-C11-C12 123° | 0.000 |
| 2 | C1-C2-P3-C4 -179°; C2-P3-C5-N6 -19°; O7-C8-C9-N10 4°; C9-N10-C11-C12 -123° | 0.016 |
| 3 | C1-C2-P3-C4 -179°; C2-P3-C5-N6 -20°; O7-C8-C9-N10 -3°; C9-N10-C11-C12 121° | 0.029 |
| 4 | C1-C2-P3-C4 171°; C2-P3-C5-N6 -128°; O7-C8-C9-N10 -2°; C9-N10-C11-C12 122° | 0.040 |
| 5 | C1-C2-P3-C4 40°; C2-P3-C5-N6 -32°; O7-C8-C9-N10 -2°; C9-N10-C11-C12 123° | 0.040 |

**CC[P@](C)c1noc(/C=N/[C@H]2CC[C@@H]3CCC[C@H]3CCS2)n1**

| conformer | shape | relative energy (eV) |
| --- | --- | --- |
| 1 | C1-C2-P3-C4 45°; C2-P3-C5-N6 124°; O7-C8-C9-N10 -3°; C9-N10-C11-C12 121° | 0.000 |
| 2 | C1-C2-P3-C4 -180°; C2-P3-C5-N6 -17°; O7-C8-C9-N10 -3°; C9-N10-C11-C12 120° | 0.008 |
| 3 | C1-C2-P3-C4 -77°; C2-P3-C5-N6 119°; O7-C8-C9-N10 -3°; C9-N10-C11-C12 122° | 0.009 |
| 4 | C1-C2-P3-C4 -180°; C2-P3-C5-N6 -19°; O7-C8-C9-N10 -1°; C9-N10-C11-C12 -124° | 0.014 |
| 5 | C1-C2-P3-C4 171°; C2-P3-C5-N6 -126°; O7-C8-C9-N10 0°; C9-N10-C11-C12 123° | 0.048 |

**CC[P@](C)c1noc(/C=N/[C@@H]2CC[C@H]3CCC[C@H]3CCS2)n1**

| conformer | shape | relative energy (eV) |
| --- | --- | --- |
| 1 | C1-C2-P3-C4 45°; C2-P3-C5-N6 122°; O7-C8-C9-N10 -1°; C9-N10-C11-C12 125° | 0.000 |
| 2 | C1-C2-P3-C4 40°; C2-P3-C5-N6 -31°; O7-C8-C9-N10 0°; C9-N10-C11-C12 124° | 0.024 |
| 3 | C1-C2-P3-C4 -75°; C2-P3-C5-N6 -126°; O7-C8-C9-N10 1°; C9-N10-C11-C12 127° | 0.044 |
| 4 | C1-C2-P3-C4 -75°; C2-P3-C5-N6 -22°; O7-C8-C9-N10 0°; C9-N10-C11-C12 -125° | 0.047 |
| 5 | C1-C2-P3-C4 -75°; C2-P3-C5-N6 -28°; O7-C8-C9-N10 174°; C9-N10-C11-C12 -126° | 0.100 |

**CC[P@]([C@H]1CCS[C@H](N)CC1)[C@H](NC)NN**

| conformer | shape | relative energy (eV) |
| --- | --- | --- |
| 1 | C1-C2-P3-C4 -96°; C2-P3-C4-C5 46°; S7-C8-N9-H28 -66°; C2-P3-C12-N13 -66°; P3-C12-N13-C14 -75° | 0.000 |
| 2 | C1-C2-P3-C4 173°; C2-P3-C4-C5 49°; S7-C8-N9-H28 -65°; C2-P3-C12-N13 7°; P3-C12-N13-C14 162° | 0.064 |
| 3 | C1-C2-P3-C4 -65°; C2-P3-C4-C5 -42°; S7-C8-N9-H28 66°; C2-P3-C12-N13 -73°; P3-C12-N13-C14 161° | 0.077 |
| 4 | C1-C2-P3-C4 86°; C2-P3-C4-C5 167°; S7-C8-N9-H28 61°; C2-P3-C12-N13 -70°; P3-C12-N13-C14 -179° | 0.089 |
| 5 | C1-C2-P3-C4 178°; C2-P3-C4-C5 171°; S7-C8-N9-H28 177°; C2-P3-C12-N13 27°; P3-C12-N13-C14 147° | 0.152 |

**CC[P@]([C@H]1CCS[C@H](N)CC1)[C@@H](NC)NN**

| conformer | shape | relative energy (eV) |
| --- | --- | --- |
| 1 | C1-C2-P3-C4 52°; C2-P3-C4-C5 -77°; S7-C8-N9-H28 51°; C2-P3-C12-N13 174°; P3-C12-N13-C14 177° | 0.000 |
| 2 | C1-C2-P3-C4 -69°; C2-P3-C4-C5 167°; S7-C8-N9-H28 58°; C2-P3-C12-N13 165°; P3-C12-N13-C14 -178° | 0.040 |
| 3 | C1-C2-P3-C4 179°; C2-P3-C4-C5 65°; S7-C8-N9-H28 51°; C2-P3-C12-N13 66°; P3-C12-N13-C14 -141° | 0.062 |
| 4 | C1-C2-P3-C4 -67°; C2-P3-C4-C5 -42°; S7-C8-N9-H28 177°; C2-P3-C12-N13 164°; P3-C12-N13-C14 -178° | 0.095 |
| 5 | C1-C2-P3-C4 -164°; C2-P3-C4-C5 -44°; S7-C8-N9-H28 58°; C2-P3-C12-N13 166°; P3-C12-N13-C14 -179° | 0.134 |